## Calculated heats of reaction (isolated molecules, 298.15 K, ±0.5 to 1.1 kcal/mol)

reaction	type	ΔH (kcal/mol)
CCC(CC(=O)Oc1ccccc1)C12CCCCC1CC2 + ClCl = CCC(CC(=O)Oc1ccc(Cl)cc1)C12CCCCC1CC2 + Cl	chlorination of the aromatic ring	-29.1
N#CCCC=CC(F)(F)F + Br = N#CCCC(Br)CC(F)(F)F	addition of hydrogen bromide to the C=C bond	-18.4
CO[SiH2]C[SiH3] + ClCl = [SiH3]C[SiH2]OCCl + Cl	chlorination of a saturated carbon	-31.8
CN(C)c1nc(C(N)=O)cs1 + ClCl = CN(CCl)c1nc(C(N)=O)cs1 + Cl	chlorination of a saturated carbon	-31.3
O=CCCC(=O)Cl + CN = CN=CCCC(=O)Cl + O	imine formation with methylamine	-5.8
CC(C)(C)C1COCS1 + C = CC(C)C + CC1COCS1	exchange of groups with methane	4.5